Computed isomers (gas phase, 298.15 K, from a machine-learned potential, ±1.4 kJ/mol)

**C18H26N4OS**

| isomer | relative enthalpy (kJ/mol) |
| --- | --- |
| O=C(Nc1cc2c(nn1)CCCCS2)[C@]12CCCC[C@@H]1NCCC2 | 0.0 |
| O=C(Nc1cc2c(nn1)CCCCS2)[C@]12CCCC[C@H]1NCCC2 | 23.9 |

**C7H13NO**

| isomer | relative enthalpy (kJ/mol) |
| --- | --- |
| CC(=O)[C@H]1CCCNC1 | 0.0 |
| N[C@H]1CCC=C[C@@H]1CO | 30.2 |
| C=CCC(=O)N(C)CC | 36.8 |
| CCC/C=N/CC(C)=O | 44.7 |
| C=C(C)CC(=N)CCO | 66.0 |
| NC[C@]12CCC[C@H]1OC2 | 88.3 |
| CCOC(=N)CC1CC1 | 91.3 |
| C=C[C@H](CO)N/C=C/C | 130.3 |
| NC[C@H](O)/C=C/C1CC1 | 144.8 |
| CO/C=C/[C@H]1C[C@@H]1CN | 187.1 |
| C=C(OC)C1(NC)CC1 | 189.2 |
| C#CCCC[N+](C)(C)[O-] | 396.9 |

**C16H17FN4O2S**

| isomer | relative enthalpy (kJ/mol) |
| --- | --- |
| NC[C@H]1Oc2c(ccc(F)c2C[C@@H]2CNc3ncsc32)[C@H]1C(N)=O | 0.0 |
| NC[C@H]1Oc2c(ccc(F)c2C[C@H]2CNc3ncsc32)[C@H]1C(N)=O | 3.2 |
| NC[C@H]1Oc2c(ccc(F)c2C[C@H]2CNc3ncsc32)[C@@H]1C(N)=O | 6.1 |
| NC[C@H]1Oc2c(ccc(F)c2C[C@@H]2CNc3ncsc32)[C@@H]1C(N)=O | 7.4 |